Geometry, computed (isolated molecules, Å, at the energy minimum)

**N#C[C@H]1C[C@H]2CCCCC[C@H]2[C@H]1CCONC1CCCCC1, C19H32N2O**

Rotational constants (GHz): 0.701, 0.099, 0.095

54
N#C[C@H]1C[C@H]2CCCCC[C@H]2[C@H]1CCONC1CCCCC1
C -5.7657 1.5437 -2.5295
C 3.5743 0.6744 0.4123
C 5.7250 -0.6406 0.9743
H 1.9344 -2.4273 0.7810
H -6.8471 -0.1558 -3.3097
N 1.6220 0.3694 3.8352
H 5.1788 -2.1556 2.3818
C 0.0169 -0.7901 0.7218
H 6.1406 -2.7424 1.0404
H -0.0853 -1.5385 -0.0672
N -2.8422 1.3109 -0.1507
H -6.6289 2.2101 -2.5336
H 2.6294 -0.7927 -0.8860
C -4.0990 -0.4933 -1.2283
H 6.6758 -0.4321 1.4687
H 3.9007 -3.5965 0.8564
H 2.7730 -1.5701 2.0486
C -5.0138 -0.8500 -2.3958
C -6.2148 0.0880 -2.4550
H 2.4755 2.5226 0.0272
C 1.1636 0.1487 0.3765
C 5.3196 -2.0703 1.3001
H -5.3436 -1.8858 -2.3086
H 4.0483 0.9277 -0.5386
O -1.5682 0.6631 -0.2869
C -4.8453 1.8942 -1.3643
C -3.6471 0.9558 -1.3172
H -6.8236 -0.0528 -1.5571
H -3.0570 1.0839 -2.2354
C 4.0523 -2.5450 0.6046
C -1.3060 -0.0724 0.9000
H 4.3032 0.1626 2.3896
H -1.2756 0.6079 1.7563
H -5.3918 1.8064 -0.4213
C 4.7085 0.4149 1.4054
H 3.2299 2.4864 1.6181
H 5.9097 -0.5451 -0.1009
H -4.6332 -0.6253 -0.2828
H -2.1124 -0.7877 1.0751
C 1.4069 1.2828 1.3852
H -4.5060 2.9301 -1.4466
C 2.5619 -0.4938 0.1634
H 5.2311 1.3663 1.5300
C 1.5280 0.7805 2.7574
H 0.2258 -1.3239 1.6508
C 2.7847 -1.7722 0.9749
H -3.2262 -1.1469 -1.2071
C 2.7205 1.8784 0.8720
H -5.2336 1.7077 -3.4711
H 0.8994 0.6640 -0.5495
H 0.5959 2.0107 1.3765
H -2.6090 2.2974 -0.2278
H 4.1920 -2.5069 -0.4810
H -4.4524 -0.7752 -3.3319

**N#C[C@H]1C[C@@H]2CCCCC[C@H]2[C@@H]1CCONC1CCCCC1, C19H32N2O**

Rotational constants (GHz): 0.394, 0.166, 0.142

54
N#C[C@H]1C[C@@H]2CCCCC[C@H]2[C@@H]1CCONC1CCCCC1
H 3.8737 0.3016 2.1514
H 3.7444 -1.3791 4.0008
C -1.5783 0.9343 -3.7905
H -0.4640 -3.6130 -3.5687
H -1.7663 -2.7417 -1.4759
C -0.9344 1.5903 -1.5169
C -0.7106 -0.1699 -3.2021
H 0.1841 -0.3615 2.1983
H 1.7639 1.3531 1.3267
C 0.5711 -0.0057 4.2683
C 1.6451 -1.0805 4.4143
C -0.8532 0.0549 -1.6910
H 1.1939 -0.4928 -1.4654
H 3.3390 0.2331 4.5645
C 0.0029 2.7991 -3.4852
H 1.3508 -1.9578 3.8304
N 0.9658 3.2807 -3.9092
H 0.8178 0.8438 4.9152
H -0.4026 -0.3803 4.5846
C 2.9087 -0.0819 2.4847
H -0.5371 -3.9602 -1.2874
C 0.4862 0.4818 2.8285
C 3.0007 -0.5850 3.9214
H -3.0048 1.7152 -0.9524
H 2.6558 -0.9181 1.8243
H -2.7382 1.7989 1.4718
C -1.1982 2.1604 -2.9439
H -0.8679 -1.6037 -4.7743
H -2.0492 3.1197 -0.4885
H 0.7981 -2.5072 -3.0794
O -0.6857 1.9351 1.3921
C -1.9079 1.4659 0.8463
H 2.1156 1.8602 2.9734
H -1.9876 2.9122 -2.9297
H 1.7110 -1.4015 5.4545
C 1.8401 0.9986 2.3540
H 0.0200 1.9659 -1.1468
H -0.5311 -2.1039 0.4188
H -2.6328 0.7008 -3.6225
C -1.0491 -1.5646 -3.6973
H -1.4302 1.0945 -4.8573
H -0.3032 2.2953 3.2511
H -1.8168 -0.3683 -1.3777
H -2.1209 -1.7425 -3.5551
C -0.2779 -2.6932 -3.0119
H -1.9127 0.3705 0.8366
H 0.3329 0.0474 -3.4641
H 1.0101 -2.5118 -0.2921
C -0.6892 -2.9128 -1.5531
H 0.4368 -0.0201 0.0300
C 0.2722 -0.5901 -0.8848
C -2.0348 2.0293 -0.5534
N -0.5969 1.4622 2.7469
C 0.0411 -2.0576 -0.5123

**C=CCCc1ccc(C#N)cc1, C11H11N**

Rotational constants (GHz): 2.043, 0.496, 0.458

23
C=CCCc1ccc(C#N)cc1
H -0.5519 2.4555 1.0995
C -1.3658 -1.2505 -1.3280
H 1.8283 2.7512 0.9887
C 2.8971 0.0134 -0.3447
H -2.1051 -1.9512 1.9094
C -0.7962 0.0023 -1.1522
C 2.2887 1.1971 -0.3888
H -1.0896 0.2818 2.2048
H -0.1003 2.4948 -0.5975
C -0.6885 0.5710 0.1163
C -1.8362 -1.9567 -0.2206
N -2.9107 -4.2948 -0.5354
C -2.4302 -3.2503 -0.3946
H -1.4486 -1.6850 -2.3135
C -0.0276 1.9046 0.3177
H 1.5308 1.1272 1.5984
H 2.8243 -0.6202 0.5297
H -0.4291 0.5458 -2.0121
H 3.4810 -0.3523 -1.1768
H 2.3752 1.8031 -1.2857
C -1.1639 -0.1482 1.2143
C -1.7342 -1.4018 1.0565
C 1.4525 1.7629 0.7146